## Calculated bond lengths and angles of N[C@@H]1C[C@H](Cl)SN[C@@](O)(Br)[C@@H]1O (gas phase, atoms numbered as in the SMILES, hydrogens last)

| bond | length (Å) |
| --- | --- |
| N1-C2 | 1.470 |
| C2-C3 | 1.531 |
| C3-C4 | 1.519 |
| C4-Cl5 | 1.799 |
| C4-S6 | 1.826 |
| S6-N7 | 1.659 |
| N7-C8 | 1.410 |
| C8-O9 | 1.366 |
| C8-Br10 | 2.052 |
| C8-C11 | 1.534 |
| C11-O12 | 1.406 |
| C11-C2 | 1.532 |

| angle | value (degrees) |
| --- | --- |
| N1-C2-C3 | 107.6 |
| N1-C2-C11 | 107.2 |
| C3-C2-C11 | 116.3 |
| C2-C3-C4 | 116.7 |
| C3-C4-Cl5 | 108.5 |
| C3-C4-S6 | 112.9 |
| Cl5-C4-S6 | 111.0 |
| C4-S6-N7 | 101.0 |
| S6-N7-C8 | 123.9 |
| N7-C8-O9 | 110.2 |
| N7-C8-Br10 | 109.9 |
| N7-C8-C11 | 111.3 |
| O9-C8-Br10 | 105.6 |
| O9-C8-C11 | 114.9 |